Calculated interaction energies (isolated molecules, molecules kept rigid in the shapes that they have in contact, zero with the same shapes far apart, machine-learned potential, ±0.1 kcal/mol):

CO (methanol) and Clc1ccccc1 (chlorobenzene), C···Cl

distance (Å),interaction energy (kcal/mol)
3.57,-2.4
3.77,-3.8
3.97,-4.1
4.17,-3.9
4.37,-3.5
4.67,-2.8
4.97,-2.2
5.47,-1.4
5.97,-0.9
6.97,-0.4
7.97,-0.2
9.97,0.0

CSCC(=O)Cl and O=c1cccc[nH]1 (2-pyridone), O···H

distance (Å),interaction energy (kcal/mol)
1.54,-4.9
1.74,-9.9
1.94,-11.0
2.14,-10.5
2.34,-9.2
2.64,-7.3
2.94,-5.6
3.44,-3.6
3.94,-2.4
4.94,-1.1
5.94,-0.6
7.94,-0.2